**Calculated heats of reaction (isolated molecules, 298.15 K, from a machine-learned potential, ±0.5 kcal/mol)**

| reaction | type | heat of reaction (kcal/mol) | Gibbs energy of reaction (kcal/mol) |
| --- | --- | --- | --- |
| CN(C)CC(=N)N + ClCl ⇌ CN(C)C(Cl)C(=N)N + Cl | chlorination of a saturated carbon | -33.1 | -32.4 |
| CN(C)CC(=N)N + C ⇌ CC(=N)N + CN(C)C | exchange of groups with methane | 5.2 | 3.3 |
| COC(=O)CC(=N)N + C ⇌ CCC(=O)OC + N=CN | exchange of groups with methane | 6.6 | 4.1 |
| COC(=O)CC(=N)N + C ⇌ CC(=N)N + COC(C)=O | exchange of groups with methane | 1.9 | -1.4 |
| COCC(=N)N + [H][H] ⇌ COCC(N)N | hydrogenation of the C=N bond | -13.4 | -5.0 |
| COCC(=N)N + C ⇌ CC(=N)N + COC | exchange of groups with methane | 4.6 | 2.6 |
| CS(=O)(=O)CC(=N)N + ClCl ⇌ CS(=O)(=O)C(Cl)C(=N)N + Cl | chlorination of a saturated carbon | -23.2 | -22.4 |
| CS(=O)(=O)CC(=N)N + C ⇌ CC(=N)N + CS(C)(=O)=O | exchange of groups with methane | 3.4 | 1.2 |
| CSCC(=N)N + ClCl ⇌ CSC(Cl)C(=N)N + Cl | chlorination of a saturated carbon | -25.9 | -25.0 |
| CSCC(=N)N + ClCl ⇌ N=C(N)CSCCl + Cl | chlorination of a saturated carbon | -27.2 | -26.4 |
| C[Si](C)(C)CC(=N)N + ClCl ⇌ C[Si](C)(C)C(Cl)C(=N)N + Cl | chlorination of a saturated carbon | -27.9 | -27.1 |
| C[Si](C)(C)CC(=N)N + [H][H] ⇌ C[Si](C)(C)CC(N)N | hydrogenation of the C=N bond | -9.8 | -1.3 |
| N#CCCC(=N)N + C ⇌ CC(=N)N + CCC#N | exchange of groups with methane | 2.2 | 0.3 |
| N#CCCC(=N)N + ClCl ⇌ N#CC(Cl)CC(=N)N + Cl | chlorination of a saturated carbon | -23.3 | -22.5 |
| N=C(N)CB(O)O + C ⇌ CB(O)O + CC(=N)N | exchange of groups with methane | 4.4 | 0.9 |
| N=C(N)CB(O)O + [H][H] ⇌ NC(N)CB(O)O | hydrogenation of the C=N bond | -13.1 | -4.3 |
| N=C(N)CC(=O)O + C ⇌ CCC(=O)O + N=CN | exchange of groups with methane | 7.2 | 4.9 |
| N=C(N)CC(=O)O + ClCl ⇌ N=C(N)C(Cl)C(=O)O + Cl | chlorination of a saturated carbon | -22.9 | -21.8 |
| N=C(N)CC1CCC1 + C ⇌ CC(=N)N + CC1CCC1 | exchange of groups with methane | 2.3 | 0.2 |
| N=C(N)CC1CCC1 + [H][H] ⇌ CCC(C)CC(=N)N | opening of the four-membered ring with hydrogen | -35.3 | -27.8 |
| N=C(N)CCCO ⇌ N=C(N)CCC=O + [H][H] | loss of hydrogen from the alcohol | 16.8 | 8.0 |
| N=C(N)CCCO + ClCl ⇌ N=C(N)CCC(O)Cl + Cl | chlorination of a saturated carbon | -35.6 | -34.3 |
| N=C(N)CCN + C ⇌ CCCN + N=CN | exchange of groups with methane | 9.0 | 6.5 |
| N=C(N)CCN + ClCl ⇌ N=C(N)CC(N)Cl + Cl | chlorination of a saturated carbon | -34.3 | -33.9 |